## Computed bond dissociation enthalpy by substituent (gas phase, 298.15 K, machine-learned potential, ±2 kJ/mol)

substituent: molecule | product | bond dissociation enthalpy (kJ/mol)
acetyl: CCc1cccc(C(C)=O)c1 | CCc1[c]c(C(C)=O)ccc1 + [H] | 467
vinyl: C=Cc1cccc(CC)c1 | C=Cc1[c]c(CC)ccc1 + [H] | 469
H: ethylbenzene (CCc1ccccc1) | CCc1[c]cccc1 + [H] | 471
methylsulfinyl: CCc1cccc(S(C)=O)c1 | CCc1[c]c(S(C)=O)ccc1 + [H] | 472
chloromethyl: CCc1cccc(CCl)c1 | CCc1[c]c(CCl)ccc1 + [H] | 473
formyl: CCc1cccc(C=O)c1 | CCc1[c]c(C=O)ccc1 + [H] | 474
acetoxy: CCc1cccc(OC(C)=O)c1 | CCc1[c]c(OC(C)=O)ccc1 + [H] | 475
carboxy: CCc1cccc(C(=O)O)c1 | CCc1[c]c(C(=O)O)ccc1 + [H] | 476